Computed conformers of CSCC(=O)NC[S@@](C)=O (gas phase, atoms numbered as in the SMILES, hydrogens last, ±0.004 eV)

conformer	shape	ΔE (eV)
1	C1-S2-C3-C4 68°; S2-C3-C4-O5 -87°; C3-C4-N6-C7 -169°; C4-N6-C7-S8 108°; N6-C7-S8-C9 -64°	0.000
2	C1-S2-C3-C4 158°; S2-C3-C4-O5 152°; C3-C4-N6-C7 -174°; C4-N6-C7-S8 105°; N6-C7-S8-C9 -63°	0.089
3	C1-S2-C3-C4 61°; S2-C3-C4-O5 -104°; C3-C4-N6-C7 178°; C4-N6-C7-S8 -104°; N6-C7-S8-C9 -172°	0.108
4	C1-S2-C3-C4 63°; S2-C3-C4-O5 68°; C3-C4-N6-C7 -173°; C4-N6-C7-S8 107°; N6-C7-S8-C9 -69°	0.120
5	C1-S2-C3-C4 82°; S2-C3-C4-O5 92°; C3-C4-N6-C7 166°; C4-N6-C7-S8 -91°; N6-C7-S8-C9 -166°	0.124